A distorted molecule, calculated positions (pm) and forces (nN, ±0.014). Atoms in the order of the SMILES, hydrogens last

# F/C=C\C[SiH3]

Energy above the relaxed shape: 513 zJ

atom x y z Fx Fy Fz
F1 -12.9 67.1 -235.9 -0.957 0.834 -2.777
C2 98.1 96.2 -173.9 -3.125 -12.647 14.647
C3 107.4 16.2 -35.8 -9.326 1.674 -15.574
C4 0.1 -87.9 5.0 5.232 -2.736 0.043
Si5 -106.5 -18.1 133.0 5.237 4.581 -1.306
H6 156.0 174.6 -187.1 3.628 5.978 -2.478
H7 176.2 46.0 24.0 7.254 2.434 6.262
H8 -69.9 -122.9 -73.0 1.447 0.210 -0.079
H9 65.1 -180.2 50.2 -2.900 2.930 -1.802
H10 -186.4 80.1 75.9 -1.364 2.710 -1.623
H11 -32.6 41.6 240.6 0.940 0.463 1.000
H12 -197.9 -92.1 182.5 -6.066 -6.432 3.687